Calculated bond strengths (isolated molecules, 298.15 K, ±3 kJ/mol)

O=Cn1nnnc1F

| bond | radicals formed | bond dissociation enthalpy (kJ/mol) |
| --- | --- | --- |
| C-N | [CH]=O + FC1=NN=N[N]1 | 370.1 |
| C-F | O=Cn1[c]nnn1 + [F] | 535.0 |
| C-H | O=[C]n1nnnc1F + [H] | 411.9 |

O=S(=O)(C#Cc1c[nH]nn1)c1cccc(C=NO)c1

| bond | radicals formed | bond dissociation enthalpy (kJ/mol) |
| --- | --- | --- |
| C-S | O=[S](=O)c1cccc(C=NO)c1 + [C]#Cc1c[nH]nn1 | 390.9 |
| C-C | [C]#CS(=O)(=O)c1cccc(C=NO)c1 + [c]1c[nH]nn1 | 615.8 |
| C-S | O=[S](=O)C#Cc1c[nH]nn1 + ON=Cc1c[c]ccc1 | 354.0 |
| C-C | O=S(=O)(C#Cc1c[nH]nn1)c1c[c]ccc1 + [CH]=NO | 470.3 |
| N-O | [N]=Cc1cccc(S(=O)(=O)C#Cc2c[nH]nn2)c1 + [OH] | 265.2 |
| C-H | O=S(=O)(C#Cc1[c][nH]nn1)c1cccc(C=NO)c1 + [H] | 513.2 |
| N-H | O=S(=O)(C#CC1=C[N]N=N1)c1cccc(C=NO)c1 + [H] | 440.9 |
| C-H | O=S(=O)(C#Cc1c[nH]nn1)c1[c]ccc(C=NO)c1 + [H] | 482.2 |
| C-H | O=S(=O)(C#Cc1c[nH]nn1)c1c[c]cc(C=NO)c1 + [H] | 474.5 |
| C-H | O=S(=O)(C#Cc1c[nH]nn1)c1cc[c]c(C=NO)c1 + [H] | 476.1 |
| C-H | O=S(=O)(C#Cc1c[nH]nn1)c1cccc([C]=NO)c1 + [H] | 437.7 |
| O-H | [O]N=Cc1cccc(S(=O)(=O)C#Cc2c[nH]nn2)c1 + [H] | 349.2 |
| C-H | O=S(=O)(C#Cc1c[nH]nn1)c1[c]c(C=NO)ccc1 + [H] | 482.6 |

O=S(=O)(C1CCc2[nH]ccc2C1)C(Cc1ncn[nH]1)c1nncs1

| bond | radicals formed | bond dissociation enthalpy (kJ/mol) |
| --- | --- | --- |
| C-S | O=[S](=O)C(Cc1ncn[nH]1)c1nncs1 + [CH]1CCc2[nH]ccc2C1 | 310.4 |
| C-S | O=[S](=O)C1CCc2[nH]ccc2C1 + [CH](Cc1ncn[nH]1)c1nncs1 | 239.2 |
| C-C | O=S(=O)([CH]c1nncs1)C1CCc2[nH]ccc2C1 + [CH2]c1ncn[nH]1 | 308.5 |
| C-C | [CH2]C(c1nncs1)S(=O)(=O)C1CCc2[nH]ccc2C1 + [c]1ncn[nH]1 | 473.4 |
| C-C | O=S(=O)([CH]Cc1ncn[nH]1)C1CCc2[nH]ccc2C1 + [c]1nncs1 | 441.9 |
| C-H | O=S(=O)([C]1CCc2[nH]ccc2C1)C(Cc1ncn[nH]1)c1nncs1 + [H] | 397.8 |
| C-H | O=S(=O)(C1[CH]Cc2[nH]ccc2C1)C(Cc1ncn[nH]1)c1nncs1 + [H] | 415.7 |
| C-H | O=S(=O)(C1C[CH]c2[nH]ccc2C1)C(Cc1ncn[nH]1)c1nncs1 + [H] | 352.6 |
| N-H | O=S(=O)(C1CCC2=C(C=C[N]2)C1)C(Cc1ncn[nH]1)c1nncs1 + [H] | 385.2 |
| C-H | O=S(=O)(C1CCc2[nH][c]cc2C1)C(Cc1ncn[nH]1)c1nncs1 + [H] | 501.5 |
| C-H | O=S(=O)(C1CCc2[nH]c[c]c2C1)C(Cc1ncn[nH]1)c1nncs1 + [H] | 500.1 |
| C-H | O=S(=O)(C1[CH]c2cc[nH]c2CC1)C(Cc1ncn[nH]1)c1nncs1 + [H] | 364.8 |
| C-H | O=S(=O)([C](Cc1ncn[nH]1)c1nncs1)C1CCc2[nH]ccc2C1 + [H] | 381.7 |
| C-H | O=S(=O)(C1CCc2[nH]ccc2C1)C([CH]c1ncn[nH]1)c1nncs1 + [H] | 385.6 |
| C-H | O=S(=O)(C1CCc2[nH]ccc2C1)C(Cc1n[c]n[nH]1)c1nncs1 + [H] | 496.4 |
| N-H | O=S(=O)(C1CCc2[nH]ccc2C1)C(CC1=NC=N[N]1)c1nncs1 + [H] | 455.4 |
| C-H | O=S(=O)(C1CCc2[nH]ccc2C1)C(Cc1ncn[nH]1)c1nn[c]s1 + [H] | 478.0 |